**Conformers, calculated (gas phase, atoms numbered as in the SMILES, hydrogens last, from a machine-learned potential, ±0.4 kJ/mol)**

COC[C@@H]1C(=O)OC[C@@H]1c1ccc(N)cc1:

| conformer | shape | relative energy (kJ/mol) |
| --- | --- | --- |
| 1 | C1-O2-C3-C4 -174°; O2-C3-C4-C5 -176°; C8-C9-C10-C11 149°; C12-C13-N14-H28 -157° | 0.00 |
| 2 | C1-O2-C3-C4 -179°; O2-C3-C4-C5 53°; C8-C9-C10-C11 -44°; C12-C13-N14-H28 27° | 3.02 |
| 3 | C1-O2-C3-C4 81°; O2-C3-C4-C5 -175°; C8-C9-C10-C11 150°; C12-C13-N14-H28 156° | 8.78 |

COC[C@@H]1C(=O)OC[C@H]1c1ccc([N+](=O)[O-])cc1:

| conformer | shape | relative energy (kJ/mol) |
| --- | --- | --- |
| 1 | C1-O2-C3-C4 -171°; O2-C3-C4-C5 68°; C8-C9-C10-C11 55°; C12-C13-N14-O15 178° | 0.00 |
| 2 | C1-O2-C3-C4 -174°; O2-C3-C4-C5 63°; C8-C9-C10-C11 -138°; C12-C13-N14-O15 179° | 1.73 |
| 3 | C1-O2-C3-C4 -176°; O2-C3-C4-C5 63°; C8-C9-C10-C11 -124°; C12-C13-N14-O15 -180° | 2.03 |
| 4 | C1-O2-C3-C4 179°; O2-C3-C4-C5 179°; C8-C9-C10-C11 60°; C12-C13-N14-O15 178° | 3.44 |
| 5 | C1-O2-C3-C4 177°; O2-C3-C4-C5 179°; C8-C9-C10-C11 32°; C12-C13-N14-O15 179° | 5.84 |